## Enthalpies of homolysis of CCc1nncc(NC(=O)c2ccncc2)c1Br (computed, isolated molecules, 298.15 K, ±0.7 kcal/mol)

bond: radicals formed | enthalpy of homolysis (kcal/mol)
- C-C: methyl radical ([CH3]) + [CH2]c1nncc(NC(=O)c2ccncc2)c1Br | 80.4
- C-Br: CCc1[c]c(NC(=O)c2ccncc2)cnn1 + bromine atom ([Br]) | 81.2
- C-N: CCc1nncc([NH])c1Br + O=[C]c1ccncc1 | 86.7
- C-H: C[CH]c1nncc(NC(=O)c2ccncc2)c1Br + hydrogen atom ([H]) | 89.1
- C-C: CCc1nncc(N[C]=O)c1Br + [c]1ccncc1 | 100.3
- N-H: CCc1nncc([N]C(=O)c2ccncc2)c1Br + hydrogen atom ([H]) | 101.1
- C-H: [CH2]Cc1nncc(NC(=O)c2ccncc2)c1Br + hydrogen atom ([H]) | 102.0
- C-C: ethyl radical ([CH2]C) + O=C(Nc1cnn[c]c1Br)c1ccncc1 | 102.4
- C-H: CCc1nncc(NC(=O)c2c[c]ncc2)c1Br + hydrogen atom ([H]) | 107.7
- C-H: CCc1nn[c]c(NC(=O)c2ccncc2)c1Br + hydrogen atom ([H]) | 109.4
- C-N: CCc1nnc[c]c1Br + [NH]C(=O)c1ccncc1 | 110.2
- C-H: CCc1nncc(NC(=O)c2[c]cncc2)c1Br + hydrogen atom ([H]) | 111.3